Bonds broken and formed, computed (isolated molecules, 298.15 K, bond dissociation enthalpies in kJ/mol, machine-learned potential, ±3 kJ/mol)

CNC(=O)OCCc1ccccc1 + OO → Oc1ccccc1 + CNC(=O)OCCO; broken C-C in CNC(=O)OCCc1ccccc1 436.1, O-O in OO 209.5; formed C-O in Oc1ccccc1 465.9, C-O in CNC(=O)OCCO 404.7; ΔH 645.6 - 870.6 = -225.0 kJ/mol